**Geometry, computed (gas phase, Å, at the energy minimum)**

**CC(=O)C[C@H]1C(=O)NC(=O)[C@@H]1CF, C8H10FNO3**

Rotational constants (GHz): 0.984, 0.676, 0.518

23
C8H10FNO3
C -1.904 1.240 2.452
C -0.941 0.503 1.565
O -0.574 -0.628 1.806
C -0.429 1.248 0.351
C 0.592 0.452 -0.442
C 1.772 0.034 0.421
O 2.359 0.711 1.225
N 2.092 -1.268 0.081
C 1.196 -1.866 -0.782
O 1.280 -2.989 -1.212
C 0.106 -0.849 -1.089
C -0.129 -0.758 -2.577
F -1.151 0.155 -2.809
H -2.280 0.577 3.224
H -2.729 1.646 1.866
H -1.389 2.083 2.913
H 0.015 2.184 0.696
H -1.276 1.518 -0.284
H 1.004 1.105 -1.217
H 2.856 -1.770 0.504
H -0.802 -1.211 -0.607
H -0.427 -1.720 -2.987
H 0.758 -0.397 -3.099

**CP(C)c1ccnc(/C=C/c2ccccc2)c1, C15H16NP**

Rotational constants (GHz): 1.311, 0.143, 0.131

33
C15H16NP
C -1.692 1.540 -3.981
P -3.091 1.096 -2.870
C -3.988 -0.057 -3.977
C -2.211 -0.069 -1.771
C -2.487 -1.431 -1.683
C -1.768 -2.206 -0.774
N -0.821 -1.735 0.027
C -0.549 -0.419 -0.044
C 0.488 0.124 0.837
C 1.188 -0.626 1.703
C 2.231 -0.153 2.612
C 2.923 -1.094 3.382
C 3.928 -0.704 4.260
C 4.258 0.639 4.387
C 3.573 1.589 3.631
C 2.572 1.198 2.755
C -1.226 0.432 -0.918
H -0.955 2.119 -3.429
H -2.071 2.162 -4.791
H -1.211 0.655 -4.398
H -4.429 0.528 -4.783
H -3.334 -0.817 -4.407
H -4.801 -0.541 -3.437
H -3.237 -1.900 -2.302
H -1.969 -3.267 -0.697
H 0.668 1.188 0.750
H 0.966 -1.686 1.732
H 2.667 -2.141 3.285
H 4.451 -1.449 4.844
H 5.038 0.948 5.068
H 3.820 2.637 3.729
H 2.048 1.951 2.182
H -0.979 1.487 -0.922

**CC(=O)c1ccc(-c2ccncc2)[nH]1, C11H10N2O**

Rotational constants (GHz): 2.146, 0.335, 0.292

24
C11H10N2O
C 3.685 -2.361 -0.531
C 2.447 -2.011 0.247
O 2.144 -2.579 1.284
C 1.586 -0.956 -0.281
C 1.666 -0.130 -1.391
C 0.537 0.710 -1.367
C -0.212 0.376 -0.245
C -1.473 0.921 0.239
C -2.284 0.229 1.140
C -3.474 0.807 1.563
N -3.912 2.000 1.155
C -3.133 2.654 0.287
C -1.925 2.170 -0.190
N 0.441 -0.636 0.390
H 3.405 -2.768 -1.503
H 4.256 -3.099 0.022
H 4.291 -1.474 -0.707
H 2.448 -0.142 -2.130
H 0.273 1.458 -2.094
H -2.017 -0.755 1.500
H -4.111 0.280 2.262
H -3.494 3.621 -0.037
H -1.337 2.764 -0.875
H 0.194 -1.076 1.261

**COc1ncc(F)cn1, C5H5FN2O**

Rotational constants (GHz): 5.133, 1.056, 0.881

14
C5H5FN2O
C -1.591 0.513 2.007
O -0.392 -0.231 1.798
C 0.104 -0.223 0.560
N 1.232 -0.928 0.429
C 1.762 -0.949 -0.785
C 1.169 -0.277 -1.842
F 1.717 -0.309 -3.063
C 0.008 0.422 -1.607
N -0.538 0.452 -0.387
H -1.435 1.565 1.780
H -2.395 0.132 1.382
H -1.826 0.379 3.056
H 2.677 -1.510 -0.930
H -0.493 0.963 -2.398

**OC[C@H](CCc1ccccn1)c1ccc(F)cc1, C15H16FNO**

Rotational constants (GHz): 0.771, 0.243, 0.209

34
C15H16FNO
O 2.712 1.307 -0.316
C 1.693 0.546 -0.927
C 0.373 1.316 -1.021
C -0.106 1.890 0.325
C -0.642 0.900 1.354
C 0.353 -0.059 1.955
C -0.044 -1.350 2.309
C 0.865 -2.203 2.913
C 2.155 -1.745 3.149
C 2.470 -0.453 2.757
N 1.599 0.379 2.175
C -0.707 0.518 -1.714
C -0.926 -0.836 -1.446
C -1.950 -1.541 -2.071
C -2.761 -0.874 -2.969
F -3.754 -1.548 -3.576
C -2.581 0.464 -3.265
C -1.549 1.147 -2.633
H 2.519 1.296 0.632
H 2.033 0.309 -1.936
H 1.559 -0.403 -0.400
H 0.585 2.186 -1.649
H -0.912 2.595 0.110
H 0.705 2.471 0.763
H -1.468 0.325 0.932
H -1.066 1.478 2.181
H -1.057 -1.670 2.106
H 0.575 -3.206 3.193
H 2.901 -2.371 3.614
H 3.468 -0.062 2.905
H -0.296 -1.360 -0.741
H -2.121 -2.589 -1.871
H -3.233 0.949 -3.976
H -1.393 2.194 -2.861